# Computed tautomers (gas phase, 298.15 K, ±0.3 to 0.8 kcal/mol)

tautomer A: tautomer B | ΔH (A to B) (kcal/mol) | ΔG (A to B) (kcal/mol)
- O=C(Cc1ccc(F)cc1)N=Cc1ccncc1: OC(=Cc1ccc(F)cc1)N=Cc1ccncc1 | 9.0 | 9.6
- C#Cc1cc2ccc(NC(C)=O)cc2o1: C#Cc1cc2ccc(N=C(C)O)cc2o1 | 10.0 | 10.4
- C#Cc1cc2ccc(NC(C)=O)cc2o1: C#Cc1cc2ccc(NC(=C)O)cc2o1 | 24.2 | 24.8
- Sc1cncnn1: S=c1cncn[nH]1 | -4.0 | -3.6
- Sc1cncnn1: S=C1CN=CN=N1 | 30.3 | 30.3
- NCCNS(=O)(=O)C[N+](=O)[O-]: NCCNS(=O)(=O)C=[N+]([O-])O | 13.7 | 15.1
- N#CCNS(=O)(=O)c1cccc(O)c1: N#CCNS(=O)(=O)C1=CC=CC(=O)C1 | 17.3 | 16.7
- COC(=O)CP: COC(O)=CP | 22.9 | 23.2
- CCC(=S)CBr: CC=C(S)CBr | -2.1 | -2.2
- CCC(=S)CBr: CCC(S)=CBr | -0.3 | -0.3
- O=[N+]([O-])C(Cl)CCCl: [O-][N+](O)=C(Cl)CCCl | 12.0 | 12.0
- CC(=O)NC=C(CCO)C1CC1: C=C(O)NC=C(CCO)C1CC1 | 26.3 | 26.1
- CC(=O)NC=C(CCO)C1CC1: CC(O)=NC=C(CCO)C1CC1 | 12.0 | 12.3
- CC(=O)NC=C(CCO)C1CC1: CC(=O)N=CC(CCO)C1CC1 | 10.2 | 9.8
- CC(=O)NC=C(CCO)C1CC1: C=C(O)N=CC(CCO)C1CC1 | 24.8 | 26.4
- CN(CC(=O)O)C(=O)CS: CN(C=C(O)O)C(O)=CS | 39.0 | 39.1
- CN(CC(=O)O)C(=O)CS: CN(C=C(O)O)C(=O)CS | 19.2 | 19.6
- CN(CC(=O)O)C(=O)CS: CN(C=C(O)O)C(O)C=S | 47.4 | 47.7
- CN(CC(=O)O)C(=O)CS: CN(CC(=O)O)C(O)C=S | 27.4 | 28.1
- CC(=O)Oc1cccc(CCS)c1: C=C(O)Oc1cccc(CCS)c1 | 25.7 | 25.4